# Heats of reaction, computed (isolated molecules, 298.15 K, machine-learned potential, ±2 kJ/mol)

| reaction | ΔH (kJ/mol) |
| --- | --- |
| CCOP(OC)OC + chlorine (ClCl) -> COP(OC)OC(C)Cl + hydrogen chloride (Cl) | -138.4 |
| CC(O)C(=O)OCC=O -> C=CC(=O)OCC=O + water (O) | 50.4 |
| C=CCCP(=O)(O)O + methane (C) -> propene (C=CC) + CCP(=O)(O)O | 8.9 |
| N#CC(Br)CS + methane (C) -> CC(Br)C#N + methanethiol (CS) | 13.2 |
| N#CN(CO)C(=O)O + methanol (CO) -> COC(=O)N(C#N)CO + water (O) | -29.3 |
| chlorocyclohexane (ClC1CCCCC1) + chlorine (ClCl) -> ClC1(Cl)CCCCC1 + hydrogen chloride (Cl) | -122.4 |